Computed bond dissociation enthalpy by substituent (isolated molecules, 298.15 K, ±2 kJ/mol)

substituent	molecule	product	bond dissociation enthalpy (kJ/mol)
trifluoromethyl	CSC(CO)CC(F)(F)F	CS[C](CO)CC(F)(F)F + [H]	384
cyclobutyl	CSC(CO)CC1CCC1	CS[C](CO)CC1CCC1 + [H]	390
H	CSC(C)CO	CS[C](C)CO + [H]	392
chloromethyl	CSC(CO)CCCl	CS[C](CO)CCCl + [H]	393
ethyl	CCCC(CO)SC	CCC[C](CO)SC + [H]	394
propynyl	CC#CCC(CO)SC	CC#CC[C](CO)SC + [H]	396